Computed conformers of CCC(=O)/C=C\c1ccc(N)cc1 (isolated molecules, atoms numbered as in the SMILES, hydrogens last, machine-learned potential, ±0.1 kcal/mol)

conformer	shape	relative energy (kcal/mol)
1	C1-C2-C3-O4 0°; C2-C3-C5-C6 180°; C5-C6-C7-C8 180°; C9-C10-N11-H23 158°	0.00
2	C1-C2-C3-O4 -26°; C2-C3-C5-C6 -55°; C5-C6-C7-C8 -33°; C9-C10-N11-H23 -157°	0.39
3	C1-C2-C3-O4 -23°; C2-C3-C5-C6 -56°; C5-C6-C7-C8 -33°; C9-C10-N11-H23 27°	0.46
4	C1-C2-C3-O4 71°; C2-C3-C5-C6 -47°; C5-C6-C7-C8 -34°; C9-C10-N11-H23 -156°	1.40
5	C1-C2-C3-O4 123°; C2-C3-C5-C6 -41°; C5-C6-C7-C8 -46°; C9-C10-N11-H23 158°	2.00